Distorted molecules: calculated positions (pm) and forces (nN, ±0.014); atoms in the order of the SMILES, hydrogens last

CO/C(CNC(C)=O)=N\CCC(C)=O

Energy above the relaxed shape: 1386 zJ

C1: at (-295.9, -79.5, -17.2); force (5.989, -0.265, 4.329)
O2: at (-189.4, 30.1, 14.9); force (-0.674, -5.139, 4.277)
C3: at (-83.4, -19.6, 117.2); force (-4.976, 26.325, -3.127)
C4: at (-39.0, -144.6, 115.9); force (5.065, -1.674, 9.860)
N5: at (39.5, -166.9, 13.9); force (3.404, -6.385, -10.339)
C6: at (7.3, -274.8, -72.3); force (7.949, 7.886, 1.277)
C7: at (95.6, -286.8, -183.9); force (5.535, -3.602, -9.831)
O8: at (-72.5, -354.3, -53.4); force (-8.841, -6.853, 2.942)
N9: at (-16.7, 104.2, 158.8); force (-2.577, -12.394, 1.136)
C10: at (-57.7, 230.0, 121.7); force (12.093, 0.459, -5.187)
C11: at (10.2, 251.6, -36.5); force (0.526, -9.256, 5.792)
C12: at (148.6, 185.9, -16.2); force (0.090, 3.537, -3.350)
C13: at (253.8, 259.3, 68.3); force (10.027, -1.903, -21.305)
O14: at (175.2, 92.6, -87.8); force (0.846, -2.112, 0.232)
H15: at (-351.0, -132.7, 63.4); force (0.521, 2.020, 0.094)
H16: at (-354.3, -37.9, -88.2); force (-2.997, 2.008, -3.326)
H17: at (-228.4, -151.5, -54.1); force (0.021, -2.007, -1.808)
H18: at (22.1, -145.2, 210.0); force (-0.841, -0.889, -0.044)
H19: at (-114.6, -209.0, 125.5); force (-4.366, -4.815, 0.367)
H20: at (106.1, -104.3, -24.9); force (0.432, 1.493, 0.317)
H21: at (29.8, -310.1, -282.6); force (2.073, 1.845, 3.449)
H22: at (178.9, -203.5, -210.7); force (-3.470, -3.076, 1.428)
H23: at (149.8, -399.6, -189.2); force (-1.813, 4.976, 1.298)
H24: at (-10.2, 318.0, 167.6); force (1.125, -1.578, 1.421)
H25: at (-143.0, 265.5, 108.7); force (-13.481, 2.344, -1.380)
H26: at (17.7, 347.1, -54.3); force (0.622, 8.431, -1.328)
H27: at (-37.9, 198.0, -117.1); force (-0.656, -0.293, 0.431)
H28: at (369.6, 217.1, 46.2); force (-5.511, 1.608, 1.050)
H29: at (252.0, 361.1, 52.0); force (-0.131, 3.496, -1.018)
H30: at (226.0, 243.0, 148.9); force (-5.986, -4.186, 22.343)

Bond to hydrogen, length, relaxed length, force on H away from its neighbour:
C1–H15 111.2 108.9 -1.157
C1–H16 100.9 108.4 4.903
C1–H17 105.4 108.8 2.018
C4–H18 112.2 108.6 -0.490
C4–H19 99.8 108.7 6.451
N5–H20 99.3 100.8 1.107
C7–H21 120.9 108.8 -4.300
C7–H22 120.8 108.7 -4.830
C7–H23 125.3 108.8 -5.321
C10–H24 110.0 108.9 -0.184
C10–H25 93.3 109.0 13.409
C11–H26 97.4 109.2 8.554
C11–H27 108.1 108.7 0.116
C13–H28 125.2 108.6 -5.824
C13–H29 103.1 109.1 3.615
C13–H30 86.8 109.0 23.449

C=CC[C@@H](Cl)CCC=O

Energy above the relaxed shape: 1168 zJ

C1: at (62.6, -132.3, -192.4); force (8.384, -2.582, -5.458)
C2: at (-52.9, -174.5, -170.4); force (-10.395, 2.671, 7.966)
C3: at (-165.6, -106.2, -65.9); force (14.522, 26.502, -21.834)
C4: at (-109.0, 43.0, -2.7); force (7.833, -6.246, -1.871)
Cl5: at (-227.9, 139.4, 75.6); force (-0.794, 0.848, -0.475)
C6: at (5.1, 2.2, 112.2); force (-4.677, -1.188, 0.469)
C7: at (75.1, 117.8, 187.3); force (-4.471, 3.578, -10.728)
C8: at (167.5, 196.5, 81.4); force (0.122, -11.589, -9.525)
O9: at (197.7, 135.1, -47.1); force (-2.926, 6.453, 12.102)
H10: at (125.1, -215.5, -256.1); force (-1.285, 4.527, 2.247)
H11: at (90.4, -31.9, -166.6); force (1.488, -0.242, 0.128)
H12: at (-108.5, -258.6, -186.5); force (-0.140, -4.486, -2.217)
H13: at (-231.0, -70.8, -133.8); force (-5.162, 0.621, -2.560)
H14: at (-178.9, -163.5, -8.6); force (-6.678, -22.272, 22.842)
H15: at (-35.8, 84.7, -86.1); force (-4.048, 0.328, 2.306)
H16: at (82.6, -65.0, 82.9); force (0.576, -0.531, -2.013)
H17: at (-64.6, -69.5, 169.1); force (2.023, 2.334, 0.781)
H18: at (127.0, 83.4, 263.4); force (4.030, -1.861, 6.071)
H19: at (-2.8, 190.5, 208.9); force (0.226, 0.273, 1.358)
H20: at (219.7, 282.1, 107.7); force (1.373, 2.864, 0.411)

Bond to hydrogen, length, relaxed length, force on H away from its neighbour:
C1–H10 122.0 108.2 -4.918
C1–H11 107.3 108.2 0.190
C2–H12 102.1 108.4 4.121
C3–H13 100.7 109.3 5.297
C3–H14 82.1 109.3 32.561
C4–H15 118.5 108.7 -4.007
C6–H16 106.7 109.1 1.306
C6–H17 115.1 109.0 -2.294
C7–H18 98.3 109.5 7.477
C7–H19 108.7 109.3 0.290
C8–H20 103.7 110.5 3.161

N#Cc1ccc(/C=C\OCBr)cc1

Energy above the relaxed shape: 143 zJ

N1: at (-418.4, 155.5, 313.9); force (-14.644, 5.670, 7.741)
C2: at (-328.6, 118.2, 266.2); force (17.380, -5.988, -8.987)
C3: at (-200.0, 81.2, 199.5); force (-4.300, 0.380, -1.137)
C4: at (-82.9, 71.3, 267.7); force (-0.460, 1.459, 5.666)
C5: at (30.2, 34.5, 207.0); force (3.695, -0.798, -3.668)
C6: at (33.0, 8.5, 65.2); force (1.148, -0.647, 2.048)
C7: at (160.0, -28.6, 6.4); force (0.086, 0.051, 0.911)
C8: at (184.4, -68.5, -117.7); force (5.511, -0.851, -0.532)
O9: at (95.7, -83.5, -212.9); force (-3.437, -0.321, -3.562)
C10: at (138.4, -116.7, -343.5); force (2.531, -0.153, 2.454)
Br11: at (225.1, 32.4, -433.7); force (-0.066, 0.134, 0.017)
C12: at (-84.2, 12.7, -6.7); force (-1.894, 1.773, 2.474)
C13: at (-198.5, 54.8, 63.5); force (-2.615, -0.850, -2.349)
H14: at (-83.2, 99.0, 375.3); force (0.179, -0.652, -1.318)
H15: at (126.3, 29.1, 259.2); force (-0.838, 0.054, -0.088)
H16: at (245.8, -29.0, 71.7); force (0.176, 0.126, 0.045)
H17: at (289.8, -93.8, -150.6); force (-1.886, 0.527, 1.016)
H18: at (215.7, -195.8, -338.6); force (-0.812, 0.602, -0.176)
H19: at (55.1, -143.9, -402.8); force (-1.255, -0.292, -0.393)
H20: at (-89.9, -5.4, -110.7); force (0.061, -0.311, -1.078)
H21: at (-294.8, 59.4, 7.3); force (1.439, 0.084, 0.916)

Bond to hydrogen, length, relaxed length, force on H away from its neighbour:
C4–H14 111.1 108.0 -1.439
C5–H15 109.5 108.3 -0.780
C7–H16 107.8 108.2 0.167
C8–H17 113.3 108.3 -2.168
C10–H18 110.7 108.7 -1.005
C10–H19 105.8 108.1 1.283
C12–H20 105.7 107.7 1.110
C13–H21 111.6 108.0 -1.700

OCCCc1cccc([C@@H]2CO2)c1

Energy above the relaxed shape: 46 zJ

O1: at (187.7, -180.9, 206.1); force (0.069, -1.477, 0.327)
C2: at (157.7, -48.8, 244.2); force (-3.124, -0.154, 2.047)
C3: at (241.1, 44.8, 168.5); force (1.747, 1.101, -3.365)
C4: at (227.5, 30.3, 11.8); force (0.158, 0.094, 1.272)
C5: at (87.5, 63.7, -31.6); force (-0.353, -3.270, -0.285)
C6: at (43.0, 193.2, -47.0); force (1.663, 0.378, 0.263)
C7: at (-86.0, 218.4, -82.7); force (-3.312, 1.656, -0.618)
C8: at (-176.8, 114.9, -104.2); force (0.338, 0.004, 0.199)
C9: at (-135.1, -16.9, -87.3); force (-0.411, -0.175, -0.405)
C10: at (-229.7, -128.9, -112.0); force (1.272, -0.994, -0.472)
C11: at (-312.7, -137.7, -233.2); force (0.556, 3.208, 1.305)
O12: at (-366.7, -104.4, -102.8); force (-0.934, 0.257, -0.437)
C13: at (-4.0, -44.2, -51.5); force (0.812, 2.318, 0.149)
H14: at (133.8, -243.1, 257.7); force (0.572, 0.900, -0.517)
H15: at (48.0, -30.3, 224.6); force (1.535, 0.099, 0.325)
H16: at (175.3, -31.2, 352.7); force (-0.213, -0.435, -0.784)
H17: at (347.0, 28.6, 187.3); force (0.133, -0.186, 0.617)
H18: at (219.5, 148.1, 195.9); force (-0.244, -0.060, 0.143)
H19: at (298.8, 100.2, -34.4); force (-0.255, -0.487, 0.173)
H20: at (255.2, -74.1, -14.5); force (-0.368, 1.218, 0.059)
H21: at (110.9, 276.3, -33.2); force (0.170, -0.043, 0.133)
H22: at (-123.1, 322.5, -91.4); force (0.662, -1.217, -0.035)
H23: at (-279.6, 132.9, -131.8); force (-0.053, 0.254, 0.055)
H24: at (-197.4, -224.5, -72.0); force (-0.019, -0.005, 0.347)
H25: at (-308.3, -53.8, -302.4); force (-0.127, -0.253, 0.212)
H26: at (-346.2, -228.6, -271.1); force (-0.546, -2.339, -0.833)
H27: at (28.8, -145.7, -38.8); force (0.275, -0.392, 0.127)

Bond to hydrogen, length, relaxed length, force on H away from its neighbour:
O1–H14 97.1 95.9 -1.168
C2–H15 113.0 109.3 -1.531
C2–H16 111.3 109.3 -0.867
C3–H17 108.8 109.1 0.264
C3–H18 109.0 109.2 0.027
C4–H19 110.0 109.1 -0.547
C4–H20 111.2 109.0 -1.249
C6–H21 108.2 108.3 0.091
C7–H22 110.9 108.2 -1.362
C8–H23 108.0 108.1 0.079
C10–H24 108.5 108.4 0.127
C11–H25 108.8 108.3 -0.335
C11–H26 104.0 108.2 2.523
C13–H27 107.4 108.3 0.469

Cl/C=C\C=C/Cl

Energy above the relaxed shape: 10 zJ

Cl1: at (-36.0, 270.6, -69.1); force (0.134, 0.535, -0.052)
C2: at (-66.7, 113.3, -129.3); force (-0.815, -0.631, -0.001)
C3: at (-34.1, 2.4, -60.2); force (-0.469, 0.021, -2.024)
C4: at (37.0, -2.6, 62.8); force (0.168, -0.770, 0.360)
C5: at (73.3, -113.5, 128.6); force (-0.901, -0.364, -1.125)
Cl6: at (39.2, -274.5, 73.6); force (0.046, 0.459, 0.036)
H7: at (-124.8, 111.6, -222.6); force (0.781, -0.050, 0.884)
H8: at (-60.4, -90.5, -108.4); force (-0.097, -0.252, 0.059)
H9: at (63.4, 90.9, 105.5); force (0.397, 0.956, 0.791)
H10: at (121.4, -112.2, 222.5); force (0.757, 0.098, 1.070)

Bond to hydrogen, length, relaxed length, force on H away from its neighbour:
C2–H7 109.9 107.7 -1.162
C3–H8 107.9 108.1 0.214
C4–H9 106.1 108.1 1.259
C5–H10 105.5 107.7 1.299

CC[C@@H](Cl)B(O)O

Energy above the relaxed shape: 43 zJ

C1: at (80.5, -80.4, 128.1); force (-3.460, -3.326, 0.076)
C2: at (121.9, 27.3, 33.9); force (-1.379, -0.345, -1.470)
C3: at (32.1, 33.4, -91.8); force (1.869, -1.866, 0.634)
Cl4: at (59.1, -117.0, -194.8); force (-0.248, 0.464, 0.548)
B5: at (-117.9, 51.8, -57.2); force (-3.291, -1.234, -1.298)
O6: at (-218.7, -35.7, -103.0); force (1.705, 2.791, 1.826)
O7: at (-151.2, 161.8, 15.4); force (-0.413, -0.524, 0.096)
H8: at (141.3, -87.4, 215.3); force (0.769, 0.305, 1.099)
H9: at (-28.7, -72.0, 163.2); force (2.410, 0.369, -0.719)
H10: at (83.3, -183.4, 82.0); force (0.233, 1.756, 0.315)
H11: at (223.2, 14.7, 1.4); force (1.009, -0.086, -0.101)
H12: at (111.7, 122.7, 81.4); force (0.062, 1.112, 0.449)
H13: at (71.1, 108.7, -155.6); force (0.111, 1.391, -0.797)
H14: at (-178.3, -102.6, -156.7); force (0.362, -0.943, -0.609)
H15: at (-246.1, 163.6, 32.5); force (0.261, 0.134, -0.047)

Bond to hydrogen, length, relaxed length, force on H away from its neighbour:
C1–H8 106.5 108.8 1.318
C1–H9 115.0 109.1 -2.481
C1–H10 112.9 108.8 -1.725
C2–H11 107.1 109.0 0.995
C2–H12 107.1 109.1 1.184
C3–H13 106.1 108.9 1.507
O6–H14 94.8 96.2 1.164
O7–H15 96.4 96.0 -0.263

CS(=O)(=O)[C@@H]1CC[C@H]([N+](=O)[O-])C1=O

Energy above the relaxed shape: 331 zJ

C1: at (6.9, -127.4, 267.8); force (-0.160, -0.375, -0.421)
S2: at (109.9, -41.1, 154.1); force (0.767, 2.309, 0.842)
O3: at (88.5, 99.9, 169.1); force (0.465, 1.032, 1.643)
O4: at (242.4, -94.8, 163.0); force (-0.520, -0.164, -0.311)
C5: at (45.7, -54.9, -6.7); force (1.097, -16.670, 3.066)
C6: at (129.4, -14.1, -115.4); force (1.635, 4.147, -2.073)
C7: at (47.1, 111.2, -149.0); force (0.338, 1.280, -1.555)
C8: at (-95.2, 59.0, -145.8); force (-1.026, -0.169, -1.453)
N9: at (-202.0, 161.2, -126.8); force (0.006, -0.100, -0.117)
O10: at (-305.5, 144.4, -189.2); force (0.004, 0.015, 0.046)
O11: at (-179.3, 251.7, -48.6); force (0.029, 0.052, 0.042)
C12: at (-96.2, -39.8, -28.7); force (-1.657, 3.901, -0.365)
O13: at (-192.5, -73.0, 34.5); force (0.162, -0.802, 0.119)
H14: at (-96.1, -96.0, 254.5); force (-0.027, 0.012, -0.023)
H15: at (44.1, -99.7, 366.2); force (0.105, 0.107, -0.134)
H16: at (18.5, -234.2, 251.6); force (-0.046, -0.013, 0.042)
H17: at (53.6, -196.1, -13.0); force (-0.632, 5.304, 0.466)
H18: at (138.9, -78.6, -202.7); force (-0.503, -0.459, 0.567)
H19: at (229.6, 10.0, -80.9); force (0.087, 0.171, -0.183)
H20: at (58.9, 186.1, -70.9); force (0.050, -0.028, 0.046)
H21: at (73.7, 154.2, -245.0); force (-0.169, 0.243, -0.091)
H22: at (-122.1, 4.5, -236.3); force (-0.003, 0.206, -0.150)

Bond to hydrogen, length, relaxed length, force on H away from its neighbour:
C1–H14 108.5 108.5 0.032
C1–H15 108.8 108.8 -0.058
C1–H16 108.6 108.6 0.002
C5–H17 141.6 108.9 -5.346
C6–H18 109.0 109.0 -0.226
C6–H19 108.7 108.7 0.060
C7–H20 108.9 108.9 0.019
C7–H21 108.5 108.5 0.135
C8–H22 109.0 109.0 0.022

C[C@@H]1O[C@@H]1[S@@](C)=O

Energy above the relaxed shape: 52 zJ

C1: at (66.1, -209.2, 65.6); force (3.379, 2.429, 1.272)
C2: at (-62.1, -140.7, 43.5); force (-0.775, 3.494, -0.861)
O3: at (-79.7, -86.2, -88.1); force (-1.042, 1.124, 1.172)
C4: at (-75.8, 10.6, 22.2); force (3.779, -5.040, -1.743)
S5: at (68.6, 117.0, 20.6); force (0.820, -2.588, -1.613)
C6: at (15.8, 212.4, -119.3); force (-0.690, 0.362, -0.294)
O7: at (56.4, 197.1, 140.8); force (-0.295, 1.898, 2.175)
H8: at (85.7, -212.0, 172.9); force (-0.111, -0.473, 0.077)
H9: at (157.7, -156.8, 23.3); force (-2.290, -0.589, 0.379)
H10: at (66.6, -307.3, 27.0); force (-0.313, -1.899, -0.661)
H11: at (-150.7, -186.7, 87.7); force (0.239, 0.003, -0.507)
H12: at (-161.2, 64.5, 45.2); force (-2.966, 1.147, 0.620)
H13: at (-78.3, 261.6, -94.4); force (-0.082, -0.148, -0.167)
H14: at (90.3, 288.4, -137.6); force (0.450, 0.225, -0.039)
H15: at (7.0, 146.9, -206.1); force (-0.101, 0.054, 0.190)

Bond to hydrogen, length, relaxed length, force on H away from its neighbour:
C1–H8 109.1 108.9 0.068
C1–H9 113.7 108.7 -2.258
C1–H10 105.4 108.9 2.008
C2–H11 109.2 108.5 -0.400
C4–H12 103.6 108.7 3.180
C6–H13 109.1 108.9 -0.034
C6–H14 108.0 108.7 0.475
C6–H15 109.1 108.9 -0.175